Calculated enthalpies of homolysis (isolated molecules, 298.15 K, ±1.7 kJ/mol)

OCCCCCl

bond  radicals formed     enthalpy of homolysis (kJ/mol)
C-O   [OH] + [CH2]CCCCl   394.7
C-C   [CH2]O + [CH2]CCCl  364.0
C-C   [CH2]CO + [CH2]CCl  375.1
C-C   [CH2]CCO + [CH2]Cl  372.9
C-Cl  [CH2]CCCO + [Cl]    358.2
O-H   [O]CCCCCl + [H]     438.6
C-H   O[CH]CCCCl + [H]    394.1
C-H   OC[CH]CCCl + [H]    417.5
C-H   OCC[CH]CCl + [H]    406.7
C-H   OCCC[CH]Cl + [H]    407.5

OCCCCF

bond  radicals formed    enthalpy of homolysis (kJ/mol)
C-O   [OH] + [CH2]CCCF   395.2
C-C   [CH2]O + [CH2]CCF  363.2
C-C   [CH2]CO + [CH2]CF  379.5
C-C   [CH2]CCO + [CH2]F  386.5
C-F   [CH2]CCCO + [F]    475.8
O-H   [O]CCCCF + [H]     438.4
C-H   O[CH]CCCF + [H]    395.8
C-H   OC[CH]CCF + [H]    413.4
C-H   OCC[CH]CF + [H]    411.3
C-H   OCCC[CH]F + [H]    416.9

OCCCF

bond  radicals formed   enthalpy of homolysis (kJ/mol)
C-O   [OH] + [CH2]CCF   396.5
C-C   [CH2]O + [CH2]CF  367.9
C-C   [CH2]CO + [CH2]F  387.8
C-F   [CH2]CCO + [F]    476.1
O-H   [O]CCCF + [H]     439.8
C-H   O[CH]CCF + [H]    393.7
C-H   OC[CH]CF + [H]    422.2
C-H   OCC[CH]F + [H]    418.3

OCCCS

bond  radicals formed   enthalpy of homolysis (kJ/mol)
C-O   [OH] + [CH2]CCS   394.0
C-C   [CH2]O + [CH2]CS  358.6
C-C   [CH2]CO + [CH2]S  349.9
C-S   [CH2]CCO + [SH]   313.7
O-H   [O]CCCS + [H]     437.2
C-H   O[CH]CCS + [H]    397.2
C-H   OC[CH]CS + [H]    407.9
C-H   OCC[CH]S + [H]    391.3
S-H   OCCC[S] + [H]     361.5